Distorted molecules: calculated positions (Å) and forces (eV/Å, ±0.009); atoms in the order of the SMILES, hydrogens last

O/N=C(\Br)Cc1ccc(C(F)(F)F)cc1

Energy above the relaxed shape: 0.71 eV

atom x y z Fx Fy Fz
O1 -2.06 3.65 -1.99 -0.12 0.00 0.12
N2 -0.79 3.15 -1.72 0.78 0.12 -1.13
C3 -0.65 2.71 -0.54 4.31 -0.15 -3.77
Br4 -1.87 2.73 0.60 -5.53 0.08 5.20
C5 0.65 2.12 -0.11 0.43 0.01 -0.46
C6 0.54 0.63 0.13 0.01 0.03 -0.01
C7 0.54 0.11 1.42 0.00 -0.03 0.01
C8 0.40 -1.25 1.64 0.00 0.03 0.00
C9 0.26 -2.10 0.55 0.01 -0.02 0.01
C10 0.15 -3.59 0.75 0.01 0.01 0.01
F11 -0.20 -3.90 2.01 0.00 -0.01 0.00
F12 -0.75 -4.14 -0.06 -0.01 -0.01 -0.01
F13 1.32 -4.20 0.51 -0.01 0.00 0.00
C14 0.26 -1.60 -0.75 -0.01 0.00 -0.02
C15 0.39 -0.23 -0.95 0.00 -0.02 -0.02
H16 -1.98 3.94 -2.90 0.05 -0.02 0.03
H17 0.99 2.62 0.80 -0.01 0.01 -0.01
H18 1.37 2.32 -0.91 0.08 -0.05 0.03
H19 0.64 0.78 2.27 0.01 0.00 0.00
H20 0.40 -1.65 2.64 0.01 -0.01 0.01
H21 0.15 -2.27 -1.59 0.00 0.02 0.01
H22 0.38 0.16 -1.96 0.00 0.00 0.01

C=C[C@H](CF)N/C=C/O

Energy above the relaxed shape: 0.22 eV

atom x y z Fx Fy Fz
C1 0.75 2.19 1.17 0.26 0.55 -0.45
C2 1.14 1.09 0.52 -1.18 0.59 1.09
C3 0.50 -0.25 0.66 -1.51 0.50 1.42
C4 1.45 -1.18 1.36 -0.03 0.35 0.02
F5 0.87 -2.42 1.48 -0.30 -0.77 0.04
N6 0.16 -0.81 -0.63 -0.93 0.48 -0.78
C7 -0.91 -0.12 -1.31 2.00 1.06 0.53
C8 -2.02 -0.69 -1.72 -1.47 -1.53 -0.47
O9 -2.99 -0.14 -2.52 0.08 -1.08 0.57
H10 1.26 3.17 1.02 -0.37 -0.97 0.20
H11 -0.12 2.19 1.83 0.24 -0.09 -0.11
H12 1.96 1.12 -0.14 1.11 0.08 -0.89
H13 -0.45 -0.13 1.33 1.39 -0.21 -0.93
H14 1.67 -0.82 2.36 0.05 0.20 0.27
H15 2.36 -1.28 0.80 0.37 -0.05 -0.27
H16 -0.08 -1.78 -0.51 -0.04 -0.15 -0.05
H17 -0.72 0.94 -1.54 -0.05 -0.75 0.22
H18 -2.26 -1.74 -1.51 0.18 0.36 0.00
H19 -2.73 0.75 -2.67 0.18 1.43 -0.41

C[Si](C)(C)C(=O)C(=O)OC(F)(F)F

Energy above the relaxed shape: 3.85 eV

atom x y z Fx Fy Fz
C1 -0.93 1.55 1.42 0.11 8.37 -10.09
Si2 0.57 0.95 0.82 4.53 -2.80 -1.36
C3 1.88 0.75 2.17 -5.24 1.77 2.15
C4 1.34 1.79 -0.68 4.17 -0.19 3.57
C5 0.31 -0.99 0.24 -1.62 3.44 0.03
O6 0.78 -1.91 0.79 1.30 -2.38 1.01
C7 -0.75 -1.17 -0.85 -1.03 6.97 -2.14
O8 -1.27 -0.18 -1.42 1.50 -1.58 1.74
O9 -1.02 -2.32 -1.23 1.75 -7.37 -0.79
C10 -1.74 -2.79 -2.33 -3.68 -2.32 7.41
F11 -1.85 -4.23 -2.22 0.98 3.82 -0.58
F12 -2.94 -2.31 -2.01 -1.62 -0.58 -1.09
F13 -1.40 -2.40 -3.41 2.27 0.97 -5.11
H14 -0.83 2.63 1.65 0.20 -0.34 0.55
H15 -1.25 1.07 2.12 -4.51 -5.59 8.15
H16 -1.64 1.71 0.45 1.21 -1.07 2.44
H17 2.08 1.71 2.63 0.55 0.15 -0.25
H18 1.44 0.17 3.03 0.01 0.33 -0.70
H19 2.67 0.21 1.93 4.06 -2.07 -1.47
H20 1.77 2.76 -0.41 -0.80 0.23 -0.09
H21 0.59 1.81 -1.33 -3.01 0.58 -3.60
H22 2.27 1.31 -1.07 -1.14 -0.35 0.21

CSCC(=O)O/N=C/c1ccc(C)cc1

Energy above the relaxed shape: 0.55 eV

atom x y z Fx Fy Fz
C1 -2.20 -4.34 -3.08 -1.42 0.59 0.58
S2 -0.90 -4.77 -1.94 -0.04 -0.08 0.53
C3 -1.69 -4.22 -0.40 1.00 -1.17 0.91
C4 -1.75 -2.75 -0.36 1.79 -1.28 1.07
O5 -2.60 -2.09 -0.76 -3.72 2.25 -1.85
O6 -0.65 -2.23 0.21 1.89 -0.40 0.95
N7 -0.61 -0.84 0.23 1.04 1.16 0.07
C8 0.55 -0.43 0.66 -1.44 -1.11 -0.01
C9 0.85 0.99 0.80 2.04 -1.42 0.83
C10 2.12 1.33 1.37 -2.41 2.27 -1.27
C11 2.41 2.72 1.48 0.84 -3.13 0.20
C12 1.53 3.67 1.05 0.76 2.03 0.72
C13 1.94 5.15 1.20 -1.09 -0.71 1.37
C14 0.30 3.29 0.54 -0.49 0.42 -0.39
C15 -0.02 1.97 0.40 -1.31 0.61 -0.27
H16 -3.15 -4.90 -2.85 1.02 0.40 -0.35
H17 -2.43 -3.26 -3.04 0.22 -0.68 -0.04
H18 -1.82 -4.58 -4.06 0.00 -0.21 -0.54
H19 -2.70 -4.63 -0.30 0.05 0.05 -0.20
H20 -1.07 -4.61 0.44 -0.48 0.27 -0.82
H21 1.26 -1.19 1.02 -0.02 0.37 -0.25
H22 2.77 0.54 1.63 0.82 -0.52 0.45
H23 3.38 2.95 1.88 0.14 0.51 0.11
H24 1.79 5.64 0.28 0.17 0.63 -1.21
H25 1.26 5.69 1.90 0.45 -0.59 -0.34
H26 2.95 5.26 1.57 -0.09 -0.09 -0.22
H27 -0.41 4.05 0.24 0.01 0.01 -0.03
H28 -1.01 1.71 0.01 0.27 -0.18 0.00

C=C(/C=C\S(C)(=O)=O)c1ccc([N+](=O)[O-])cc1

Energy above the relaxed shape: 0.15 eV

atom x y z Fx Fy Fz
C1 0.24 1.56 -1.76 0.00 0.01 -0.02
C2 0.14 1.18 -0.48 0.01 -0.03 -0.06
C3 1.03 1.72 0.57 1.73 -1.30 -2.90
C4 2.37 1.77 0.59 0.00 -0.05 -0.09
S5 3.50 1.13 -0.61 0.02 0.02 0.06
C6 3.02 -0.56 -0.82 0.01 -0.01 -0.03
O7 3.33 1.81 -1.86 0.00 0.01 -0.03
O8 4.78 1.14 0.04 -0.01 0.00 -0.01
C9 -0.91 0.24 -0.01 0.04 0.04 0.00
C10 -2.16 0.18 -0.64 -0.03 -0.03 0.02
C11 -3.12 -0.72 -0.21 0.02 0.01 -0.01
C12 -2.83 -1.55 0.86 -0.03 0.00 -0.01
N13 -3.85 -2.50 1.32 0.04 -0.02 0.03
O14 -3.56 -3.22 2.26 -0.01 0.02 -0.02
O15 -4.92 -2.52 0.72 -0.02 0.01 -0.02
C16 -1.61 -1.50 1.52 0.03 -0.01 0.02
C17 -0.66 -0.60 1.07 -0.01 -0.02 0.02
H18 1.00 2.25 -2.08 -0.01 -0.01 0.00
H19 -0.43 1.16 -2.51 -0.01 0.00 -0.01
H20 0.56 2.07 1.38 -1.76 1.35 3.06
H21 2.89 2.21 1.43 0.00 0.01 0.01
H22 3.73 -0.96 -1.54 -0.01 0.01 0.01
H23 3.11 -1.07 0.13 0.00 0.00 0.01
H24 2.01 -0.60 -1.22 0.00 0.00 0.00
H25 -2.39 0.85 -1.46 0.00 0.01 -0.01
H26 -4.09 -0.78 -0.69 0.00 0.00 0.00
H27 -1.43 -2.17 2.35 0.00 0.01 -0.01
H28 0.30 -0.55 1.58 0.00 0.00 -0.01

CS(=O)(=O)CCC[N+](=O)[O-]

Energy above the relaxed shape: 0.29 eV

atom x y z Fx Fy Fz
C1 -1.32 -1.63 1.93 -0.05 -0.04 -0.81
S2 -0.80 -1.40 0.27 1.22 0.83 1.71
O3 -1.82 -1.85 -0.58 -1.92 -0.97 -1.69
O4 0.52 -1.94 0.15 0.51 -0.04 -0.16
C5 -0.72 0.36 0.12 0.80 0.18 -0.33
C6 -0.08 0.71 -1.26 0.20 1.18 2.08
C7 1.45 0.70 -1.26 -0.36 0.39 -2.01
N8 2.00 1.81 -0.47 -0.67 -0.94 3.32
O9 2.05 2.91 -0.93 0.30 1.00 -0.88
O10 2.20 1.54 0.75 0.05 0.22 -1.57
H11 -0.58 -1.25 2.60 0.42 0.29 0.53
H12 -1.42 -2.69 2.02 0.01 -0.79 0.21
H13 -2.28 -1.18 2.03 -0.55 0.42 0.28
H14 -1.74 0.75 0.20 0.07 -0.12 -0.09
H15 -0.13 0.71 0.97 -0.01 0.12 -0.26
H16 -0.43 1.71 -1.49 0.06 0.17 -0.29
H17 -0.46 0.06 -1.99 -0.26 -0.85 -1.00
H18 1.82 -0.22 -0.88 0.47 -0.67 0.35
H19 1.82 0.91 -2.29 -0.30 -0.39 0.61